## Tautomeric equilibria, calculated (isolated molecules, 298.15 K, ±0.7 kcal/mol)

tautomer A	tautomer B	ΔH (A to B) (kcal/mol)	ΔG (A to B) (kcal/mol)	B at equilibrium (%)
C#CCC(O)=Nc1cccc(-c2ccccc2)c1	C#CCC(=O)Nc1cccc(-c2ccccc2)c1	-12.6	-13.0	>99
C#CC=C(O)Nc1cccc(-c2ccccc2)c1	C#CCC(=O)Nc1cccc(-c2ccccc2)c1	-16.8	-17.0	>99
C#CC=C(O)Nc1cccc(C#C)c1	C#CCC(=O)Nc1cccc(C#C)c1	-16.8	-17.0	>99
C#CCC(O)=Nc1cccc(C#C)c1	C#CCC(=O)Nc1cccc(C#C)c1	-14.2	-14.2	>99
C#CC=C(O)Nc1cccc(C(=C)O)c1	C#CCC(=O)Nc1cccc(C(C)=O)c1	-29.3	-29.7	>99
C#CC=C(O)Nc1cccc(C(C)=O)c1	C#CCC(=O)Nc1cccc(C(C)=O)c1	-17.1	-17.4	>99
C#CCC(O)=Nc1cccc(C(C)=O)c1	C#CCC(=O)Nc1cccc(C(C)=O)c1	-13.2	-13.6	>99
C#CCC(=O)Nc1cccc(C(=C)O)c1	C#CCC(=O)Nc1cccc(C(C)=O)c1	-12.5	-12.9	>99
C#CCC(O)=Nc1cccc(C(F)(F)F)c1	C#CCC(=O)Nc1cccc(C(F)(F)F)c1	-14.4	-14.4	>99
C#CC=C(O)Nc1cccc(C(F)(F)F)c1	C#CCC(=O)Nc1cccc(C(F)(F)F)c1	-17.0	-17.2	>99
C#CCC(O)=Nc1cccc(C)c1	C#CCC(=O)Nc1cccc(C)c1	-13.3	-13.5	>99
C#CC=C(O)Nc1cccc(C)c1	C#CCC(=O)Nc1cccc(C)c1	-16.7	-16.7	>99
C#CC=C(O)Nc1cccc(C2CC2)c1	C#CCC(=O)Nc1cccc(C2CC2)c1	-16.7	-16.8	>99
C#CCC(O)=Nc1cccc(C2CC2)c1	C#CCC(=O)Nc1cccc(C2CC2)c1	-13.2	-13.5	>99
C#CC=C(O)Nc1cccc(C=C)c1	C#CCC(=O)Nc1cccc(C=C)c1	-16.7	-16.7	>99
C#CCC(O)=Nc1cccc(C=C)c1	C#CCC(=O)Nc1cccc(C=C)c1	-12.9	-13.3	>99
C#CCC(O)=Nc1cccc(C=O)c1	C#CCC(=O)Nc1cccc(C=O)c1	-13.5	-13.8	>99
C#CC=C(O)Nc1cccc(C=O)c1	C#CCC(=O)Nc1cccc(C=O)c1	-17.1	-17.3	>99